Conformers of COC(=O)c1nc(C#N)c(SCCO)[nH]1, calculated (gas phase, atoms numbered as in the SMILES, hydrogens last, machine-learned potential, ±0.004 eV)

| conformer | shape | energy above the lowest (eV) |
| --- | --- | --- |
| 1 | C1-O2-C3-O4 0°; O2-C3-C5-N6 -1°; C7-C10-S11-C12 -135°; C10-S11-C12-C13 -93°; S11-C12-C13-O14 70°; hydrogen bond N15-H···O14 1.89 Å | 0.000 |
| 2 | C1-O2-C3-O4 0°; O2-C3-C5-N6 1°; C7-C10-S11-C12 -86°; C10-S11-C12-C13 67°; S11-C12-C13-O14 62° | 0.030 |
| 3 | C1-O2-C3-O4 0°; O2-C3-C5-N6 1°; C7-C10-S11-C12 -57°; C10-S11-C12-C13 -65°; S11-C12-C13-O14 -62° | 0.077 |
| 4 | C1-O2-C3-O4 0°; O2-C3-C5-N6 0°; C7-C10-S11-C12 -96°; C10-S11-C12-C13 91°; S11-C12-C13-O14 -71° | 0.088 |